Calculated deprotonation enthalpies of C=CCOCCC1(S)c2cnnnc2C(N(C)C)C1NC (isolated molecules, 298.15 K, from a machine-learned potential, ±3 kJ/mol)

| ion formed | atom | deprotonation enthalpy (kJ/mol) |
| --- | --- | --- |
| C=CCOCCC1([S-])c2cnnnc2C(N(C)C)C1NC | S | 1383 |
| C=CCOCCC1(S)c2cnnnc2C(N(C)C)C1[N-]C | N | 1552 |